# Vibrations, calculated (isolated molecules, harmonic)

## C[S@](=O)[C@H]1CC[C@@H](c2ccncc2)C1, C11H15NOS

Vibrational wavenumbers, cm⁻¹: 21, 39, 59, 93, 124, 182, 202, 218, 240, 266, 307, 330, 386, 402, 473, 498, 556, 574, 637, 677, 696, 703, 761, 827, 833, 865, 886, 905, 939, 948, 956, 965, 980, 991, 1004, 1009, 1032, 1078, 1091, 1094, 1108, 1108, 1163, 1206, 1234, 1242, 1253, 1256, 1273, 1290, 1321, 1329, 1332, 1345, 1351, 1360, 1405, 1449, 1455, 1474, 1482, 1488, 1507, 1533, 1609, 1648, 3022, 3043, 3045, 3056, 3058, 3067, 3105, 3114, 3121, 3151, 3159, 3167, 3171, 3186, 3190
Zero-point energy: 152.6 kcal/mol
Entropy at 298.15 K (vibrations below 60 cm^-1 counted as 60): 481.9 J/(mol K)
Rotational constants (GHz): 1.805, 0.275, 0.261

## C[S@](=O)[C@@H]1CC[C@@H](c2ccncc2)C1, C11H15NOS

Vibrational wavenumbers, cm⁻¹: 14, 39, 72, 89, 124, 177, 206, 226, 267, 276, 312, 318, 386, 387, 479, 488, 556, 573, 637, 678, 699, 703, 762, 821, 833, 872, 886, 924, 936, 945, 954, 961, 978, 984, 1004, 1010, 1018, 1090, 1095, 1103, 1108, 1114, 1144, 1183, 1231, 1243, 1259, 1266, 1275, 1299, 1301, 1324, 1336, 1348, 1355, 1364, 1405, 1449, 1455, 1474, 1479, 1492, 1506, 1533, 1609, 1648, 3036, 3043, 3044, 3050, 3056, 3067, 3107, 3111, 3117, 3150, 3158, 3167, 3171, 3186, 3191
Zero-point energy: 152.6 kcal/mol
Entropy at 298.15 K (vibrations below 60 cm^-1 counted as 60): 480.2 J/(mol K)
Rotational constants (GHz): 1.529, 0.282, 0.276

## CCC(OC)(OC)C(F)F, C6H12F2O2

Vibrational wavenumbers, cm⁻¹: 86, 98, 111, 128, 162, 186, 197, 232, 235, 288, 304, 337, 378, 414, 476, 552, 578, 681, 763, 816, 965, 989, 1031, 1098, 1112, 1132, 1148, 1159, 1184, 1187, 1206, 1214, 1231, 1291, 1343, 1380, 1395, 1422, 1440, 1470, 1478, 1487, 1508, 1512, 1512, 1520, 1522, 1528, 3034, 3034, 3057, 3065, 3105, 3106, 3114, 3115, 3131, 3148, 3149, 3150
Zero-point energy: 115.4 kcal/mol
Entropy at 298.15 K (vibrations below 60 cm^-1 counted as 60): 436.4 J/(mol K)
Rotational constants (GHz): 1.517, 1.146, 1.058

## C[S@](=O)CCCC#N, C5H9NOS

Vibrational wavenumbers, cm⁻¹: 35, 48, 142, 151, 212, 233, 270, 344, 366, 384, 443, 565, 653, 706, 780, 866, 889, 948, 967, 1006, 1025, 1100, 1109, 1168, 1200, 1292, 1312, 1336, 1373, 1391, 1449, 1458, 1475, 1481, 1492, 2296, 3042, 3044, 3064, 3070, 3109, 3116, 3122, 3149, 3160
Zero-point energy: 85.6 kcal/mol
Entropy at 298.15 K (vibrations below 60 cm^-1 counted as 60): 402.4 J/(mol K)
Rotational constants (GHz): 3.199, 0.978, 0.865

## c1nc2c([nH]1)CC[C@H]2/N=N/C1CCCCC1, C12H18N4

Vibrational wavenumbers, cm⁻¹: 15, 45, 54, 75, 96, 170, 216, 226, 230, 248, 332, 363, 405, 412, 455, 478, 491, 503, 538, 598, 633, 655, 720, 726, 793, 802, 816, 821, 857, 876, 906, 913, 918, 944, 965, 983, 991, 1025, 1051, 1069, 1079, 1084, 1093, 1110, 1121, 1124, 1183, 1201, 1208, 1223, 1254, 1260, 1275, 1290, 1292, 1298, 1329, 1333, 1338, 1340, 1372, 1381, 1386, 1387, 1389, 1400, 1401, 1468, 1480, 1488, 1491, 1494, 1499, 1505, 1512, 1530, 1604, 1641, 3016, 3019, 3021, 3025, 3030, 3035, 3046, 3066, 3076, 3076, 3076, 3080, 3083, 3088, 3089, 3123, 3258, 3680
Zero-point energy: 186.1 kcal/mol
Entropy at 298.15 K (vibrations below 60 cm^-1 counted as 60): 495.7 J/(mol K)
Rotational constants (GHz): 1.272, 0.236, 0.211

## O=C1N[C@H](S)[C@H]1C(F)(F)F, C4H4F3NOS

Vibrational wavenumbers, cm⁻¹: 56, 67, 112, 152, 213, 271, 311, 357, 379, 414, 516, 543, 570, 588, 680, 745, 825, 881, 951, 974, 1009, 1077, 1155, 1163, 1187, 1224, 1271, 1295, 1334, 1383, 1405, 1878, 2693, 3094, 3140, 3626
Zero-point energy: 53.7 kcal/mol
Entropy at 298.15 K (vibrations below 60 cm^-1 counted as 60): 409.8 J/(mol K)
Rotational constants (GHz): 1.542, 0.920, 0.676